# Effects of one substituent (calculated, isolated molecules)

## Length of the C:C bond

substituent: molecule; length of the C:C bond (Å)
- amino: Cc1csc(N)n1; 1.358
- acetamido: CC(=O)Nc1nc(C)cs1; 1.360
- mercapto: Cc1csc(S)n1; 1.361
- chloro: Cc1csc(Cl)n1; 1.363
- ethyl: CCc1nc(C)cs1; 1.363
- isopropyl: Cc1csc(C(C)C)n1; 1.364
- vinyl: C=Cc1nc(C)cs1; 1.364
- trifluoromethyl: Cc1csc(C(F)(F)F)n1; 1.366

## Length of the C=O bond

substituent: molecule; length of the C=O bond (Å)
- fluoro: CCOC(=O)CF; 1.198
- ethynyl: C#CCC(=O)OCC; 1.199
- acetoxy: CCOC(=O)COC(C)=O; 1.200
- vinyl: C=CCC(=O)OCC; 1.204
- methyl: CCOC(=O)CC; 1.205
- phenyl: CCOC(=O)Cc1ccccc1; 1.205
- methylthio: CCOC(=O)CSC; 1.207
- sulfooxy: CCOC(=O)COS(=O)(=O)O; 1.211